Geometry, computed (gas phase, Å, at the energy minimum)

COC(=O)[C@@H]1CC(=O)N(C(C)C)C1, C9H15NO3:

28
C9H15NO3
H 1.73 -0.54 -2.07
C 3.65 -2.08 0.74
H -3.30 1.30 -1.04
C -3.00 1.49 -0.01
H 0.02 2.20 1.55
O 2.52 -2.05 -0.14
H -1.28 1.17 2.16
H -0.96 -0.82 1.02
C -1.05 2.01 1.51
C 0.11 0.78 -1.52
H 3.96 -1.07 1.00
H -1.85 -1.17 -0.48
C 0.67 -0.59 -1.86
O 1.39 -1.00 1.48
H 3.40 -2.62 1.65
H -1.58 2.88 1.91
O 0.39 1.83 -2.08
H -1.24 2.59 -0.55
H 4.43 -2.59 0.20
H 0.10 -2.48 -0.91
C -1.50 1.74 0.08
C 0.30 -1.45 -0.64
H -3.29 0.63 0.60
H -3.55 2.36 0.35
C -0.93 -0.75 -0.07
C 1.43 -1.45 0.37
H 0.16 -0.95 -2.76
N -0.75 0.63 -0.49

Rotational constants (GHz): 1.404, 0.505, 0.449

COC(=O)[C@@H]1CC(=O)N(C=O)C1, C7H9NO4:

21
C7H9NO4
C 0.10 0.04 1.07
H 2.91 -0.57 2.90
H -0.32 0.84 1.66
H -3.59 -0.33 -1.26
O 1.08 -0.19 3.70
C -3.21 0.62 -1.63
C 1.85 -0.34 2.79
H -3.07 0.56 -2.70
N 1.47 -0.24 1.47
H 1.23 -1.36 -1.21
O 3.49 -0.75 0.49
H 2.06 0.12 -1.66
C 0.25 0.40 -0.43
H -3.88 1.43 -1.37
H -0.52 -0.85 1.21
C 1.50 -0.36 -0.87
O -1.96 0.93 -0.99
C -0.99 0.03 -1.19
H 0.40 1.47 -0.51
C 2.33 -0.48 0.39
O -1.12 -0.96 -1.87

Rotational constants (GHz): 1.793, 0.535, 0.435

COC(=O)[C@@H]1CC(=O)N(O)C1, C6H9NO4:

20
C6H9NO4
H 0.77 1.42 0.38
O 2.17 0.17 -2.94
C 0.70 -0.97 -1.31
C -1.60 -0.74 2.99
O -1.47 -0.29 1.63
H -0.81 1.86 -0.31
C 1.28 0.17 -2.11
O 0.30 -1.67 1.44
O 1.29 2.51 -2.02
C -0.36 -0.29 -0.43
C -0.45 -0.85 0.97
H 0.30 -1.75 -1.95
H -2.46 -0.21 3.38
C 0.04 1.20 -0.41
H -1.35 -0.37 -0.89
H 2.00 2.20 -2.61
N 0.65 1.31 -1.71
H -0.71 -0.49 3.56
H -1.76 -1.81 3.02
H 1.49 -1.39 -0.69

Rotational constants (GHz): 2.730, 0.605, 0.524

COC(=O)[C@@H]1CC(=O)N(OC(C)=O)C1, C8H11NO5:

25
C8H11NO5
H -2.93 -2.40 3.27
H -2.02 1.19 -1.20
O 3.23 0.62 0.38
O -3.23 -0.45 0.16
C -2.26 -0.36 0.88
C 4.22 0.01 -1.74
C 3.12 0.33 -0.77
C -3.19 -1.93 2.33
O 0.38 2.40 -2.08
O 1.91 0.23 -1.43
H 5.15 -0.10 -1.19
H -1.59 2.52 -0.12
H 3.99 -0.90 -2.28
H -0.21 -1.15 -0.56
H -0.76 0.98 1.54
H 0.73 -0.74 0.90
C 0.12 -0.34 0.10
C -1.28 1.55 -0.49
O -2.11 -1.05 2.01
H -4.12 -1.37 2.42
H 4.30 0.82 -2.46
N 0.85 0.67 -0.64
C -1.06 0.51 0.61
H -3.31 -2.68 1.55
C 0.05 1.65 -1.20

Rotational constants (GHz): 1.360, 0.355, 0.302

COC(=O)[C@@H]1CC(=O)N([N+](=O)[O-])C1, C6H8N2O5:

21
C6H8N2O5
H -1.94 3.53 -1.55
C 0.13 -0.72 -0.76
O 0.35 2.16 1.00
H -0.25 -0.70 2.57
O 1.27 -2.85 1.83
N 0.49 -2.02 -0.21
H -1.43 3.85 0.13
H -1.53 -0.33 0.54
C 0.31 -0.62 1.64
C -1.19 3.32 -0.79
C 0.77 -1.99 1.18
O 1.35 -4.04 -0.62
O 1.26 -2.55 -2.21
N 1.09 -2.95 -1.07
H 1.01 -0.19 -1.12
H -0.57 -0.83 -1.58
C -0.48 -0.04 0.48
H -0.20 3.62 -1.12
C -0.39 1.46 0.37
H 1.20 -0.02 1.84
O -1.24 1.91 -0.57

Rotational constants (GHz): 1.713, 0.448, 0.373

COC(=O)N1C[C@@H](C#N)CC1=O, C7H8N2O3:

20
C7H8N2O3
H 1.31 3.06 2.24
O 1.52 1.17 1.41
C -1.15 -1.52 -1.13
H 2.83 2.17 2.55
C 1.00 -0.51 -0.75
H -1.76 0.56 -0.87
H 0.14 -0.72 -2.69
C 0.24 0.97 1.14
C -2.23 -1.72 -2.08
N 0.04 0.06 0.11
O -0.69 1.48 1.71
C 0.22 -1.32 -1.78
O 2.19 -0.37 -0.71
H 1.32 1.72 3.40
H 0.75 -2.23 -2.02
C -1.33 -0.25 -0.28
N -3.09 -1.86 -2.85
H -1.94 -0.41 0.60
H -1.11 -2.39 -0.47
C 1.75 2.10 2.48

Rotational constants (GHz): 2.185, 0.547, 0.447